Proton affinities, calculated (isolated molecules, 298.15 K, ±0.4 kcal/mol)

CCc1noc(Cl)n1

ion formed	atom	proton affinity (kcal/mol)
CCc1noc(Cl)[nH+]1	N	199.3
CCc1nc(Cl)o[nH+]1	N	196.0

CN=C(C)COC

ion formed	atom	proton affinity (kcal/mol)
C[NH+]=C(C)COC	N	236.1

C[Si](C)(C)C(O)CN

ion formed	atom	proton affinity (kcal/mol)
C[Si](C)(C)C(O)C[NH3+]	N	225.4

NCC=CCCCl

ion formed	atom	proton affinity (kcal/mol)
[NH3+]CC=CCCCl	N	225.4